**Geometry of C[Si](C)(CCSc1nnno1)c1cncc(N)c1S(C)(=O)=O, C11H17N5O3S2Si, calculated (gas phase, Å, at the energy minimum)**

39
C11H17N5O3S2Si
C -1.881 -0.899 1.732
Si -0.810 -0.246 0.344
C -1.943 0.787 -0.732
C -0.022 -1.745 -0.491
C -0.553 -2.104 -1.871
S -2.329 -2.498 -1.905
C -2.285 -4.063 -1.188
N -1.248 -4.764 -0.816
N -1.803 -5.924 -0.325
N -3.045 -5.934 -0.389
O -3.440 -4.677 -0.973
C 0.535 0.842 1.150
C 0.509 0.903 2.545
N 1.348 1.626 3.302
C 2.277 2.331 2.688
C 2.443 2.373 1.293
N 3.409 3.203 0.756
C 1.545 1.610 0.532
S 1.691 1.694 -1.226
C 0.986 3.265 -1.607
O 3.085 1.738 -1.578
O 0.867 0.677 -1.814
H -2.654 -1.525 1.280
H -2.384 -0.110 2.293
H -1.328 -1.523 2.435
H -2.906 0.286 -0.837
H -2.132 1.745 -0.240
H -1.541 0.983 -1.723
H -0.128 -2.609 0.168
H 1.048 -1.562 -0.596
H -0.034 -2.958 -2.301
H -0.467 -1.265 -2.559
H -0.229 0.343 3.099
H 2.949 2.910 3.313
H 3.810 2.891 -0.115
H 4.090 3.524 1.424
H 1.107 3.400 -2.680
H 1.531 4.029 -1.058
H -0.066 3.248 -1.333

Rotational constants (GHz): 0.484, 0.117, 0.106